Computed geometry and vibrations (isolated molecules, Å, at the energy minimum)

**C[C@@H](CS)OC(=O)CC(C)(C)C, C9H18O2S**

Vibrational wavenumbers, cm⁻¹: 21, 46, 57, 71, 126, 172, 188, 212, 230, 235, 249, 272, 284, 298, 310, 339, 385, 395, 422, 435, 452, 486, 637, 722, 744, 789, 814, 862, 920, 929, 946, 954, 956, 966, 968, 1000, 1059, 1069, 1098, 1118, 1155, 1166, 1235, 1256, 1270, 1282, 1290, 1322, 1360, 1376, 1395, 1404, 1409, 1413, 1435, 1466, 1479, 1486, 1489, 1492, 1495, 1509, 1512, 1515, 1522, 1787, 2716, 3025, 3027, 3033, 3043, 3059, 3065, 3094, 3102, 3103, 3104, 3106, 3109, 3118, 3119, 3126, 3128, 3139
Zero-point energy: 7.066 eV
Entropy at 298.15 K (vibrations below 60 cm^-1 counted as 60): 508.6 J/(mol K)
Rotational constants (GHz): 1.434, 0.389, 0.363

30
C[C@@H](CS)OC(=O)CC(C)(C)C C9H18O2S
C -2.5294 -2.0045 -1.0094
H 0.1004 -1.7720 -0.8287
C -1.7808 -0.7213 -0.6567
C -0.3485 -0.8573 -1.2147
C 2.2145 1.0908 0.6072
H -2.0479 -2.8755 -0.5625
H -2.7628 -0.5337 1.2565
C 0.5340 0.3088 -0.8670
O 1.3499 0.0219 0.1686
O 0.5149 1.3805 -1.4183
S 4.3992 -0.6139 0.2546
H 3.0025 -0.1598 2.1653
H -0.3960 -0.9162 -2.3022
H 4.0381 1.1910 1.7084
H -3.5194 0.5271 -0.9117
C 1.4469 2.0239 1.5209
H -1.2543 0.3723 1.1511
H 1.0715 1.4814 2.3884
H 0.6103 2.4691 0.9873
C -1.7468 -0.5566 0.8610
H 2.5688 1.6206 -0.2756
H -2.5636 -2.1503 -2.0898
C 3.3695 0.4228 1.3215
C -2.4978 0.4684 -1.2895
H -2.5420 0.3628 -2.3742
H 2.0983 2.8260 1.8664
H -1.9922 1.4066 -1.0676
H 3.4314 -1.4721 -0.0818
H -1.2140 -1.3824 1.3346
H -3.5550 -1.9583 -0.6422

**C[C@@H](CS)OC(=O)CCCO, C7H14O3S**

Vibrational wavenumbers, cm⁻¹: 18, 44, 53, 108, 131, 143, 175, 188, 224, 230, 289, 295, 312, 398, 413, 445, 518, 568, 610, 681, 704, 784, 838, 853, 906, 917, 955, 971, 975, 1041, 1067, 1100, 1106, 1126, 1180, 1183, 1240, 1248, 1253, 1302, 1307, 1371, 1376, 1383, 1395, 1420, 1428, 1442, 1465, 1471, 1485, 1496, 1507, 1525, 1773, 2712, 3018, 3046, 3052, 3053, 3071, 3078, 3082, 3098, 3108, 3132, 3136, 3148, 3806
Zero-point energy: 5.702 eV
Entropy at 298.15 K (vibrations below 60 cm^-1 counted as 60): 479.3 J/(mol K)
Rotational constants (GHz): 1.960, 0.439, 0.404

25
C[C@@H](CS)OC(=O)CCCO C7H14O3S
C 0.6254 1.3205 -1.0072
H 1.5722 0.8224 -1.2132
H -1.5124 0.2702 2.3697
H 0.8526 2.1819 -0.3746
C -0.0694 1.7664 -2.2848
C -0.2262 0.4018 -0.1701
C 0.8143 -2.2761 1.9554
H -1.3658 -0.3951 -2.3796
H -1.0923 2.0636 -2.0481
O -0.5617 -0.5596 -2.8803
O 0.5235 -0.2953 0.6939
H 0.4361 2.6445 -2.6898
C -0.7806 -0.4450 2.7355
S 0.4149 0.3952 3.8077
H 1.6529 -1.8427 2.4946
H -1.2989 -1.1495 3.3859
H -1.0033 -1.6372 0.9953
H 0.3304 -3.0103 2.5985
C -0.1792 -1.2096 1.5665
O -1.4308 0.3212 -0.2312
H 1.1840 -2.7825 1.0668
H 0.9410 0.4907 -3.6927
C -0.0766 0.6854 -3.3533
H -0.6557 1.0255 -4.2165
H 0.9058 1.2135 2.8715

**C[C@@H](CS)OC(=O)CP(C)C, C7H15O2PS**

Vibrational wavenumbers, cm⁻¹: 23, 46, 62, 87, 108, 154, 167, 188, 205, 227, 230, 251, 272, 283, 295, 334, 382, 447, 483, 586, 678, 709, 728, 743, 774, 794, 804, 840, 876, 914, 929, 949, 953, 973, 995, 1088, 1122, 1141, 1174, 1219, 1252, 1283, 1295, 1323, 1337, 1372, 1388, 1417, 1453, 1462, 1466, 1475, 1477, 1479, 1498, 1513, 1773, 2713, 3034, 3035, 3043, 3070, 3076, 3096, 3122, 3125, 3125, 3129, 3129, 3131, 3140, 3141
Zero-point energy: 5.803 eV
Entropy at 298.15 K (vibrations below 60 cm^-1 counted as 60): 505.6 J/(mol K)
Rotational constants (GHz): 1.964, 0.335, 0.328

26
C[C@@H](CS)OC(=O)CP(C)C C7H15O2PS
C 1.5509 -0.6005 1.2794
H -1.2367 1.5982 -1.8292
H -0.2764 -1.5947 -0.8411
H 1.9727 -1.1241 0.4205
S 3.8661 1.7477 1.7490
C 1.3425 0.8617 0.9534
H -0.9491 -2.4988 -2.2092
H 2.3471 2.5822 0.1728
C -0.8949 0.9185 0.1661
O 0.4147 0.9930 -0.1498
C -3.1040 -1.3502 -0.3191
H -3.3664 -2.3741 -0.5849
H 2.2308 -0.7004 2.1237
H -2.4555 -1.3558 0.5561
H -0.0438 -1.0128 -2.5000
C -0.7422 -1.5016 -1.8220
O -1.3004 0.7381 1.2883
H 3.0130 1.0568 -0.3965
P -2.3215 -0.5658 -1.7792
H 4.2660 0.4727 1.7705
H -4.0226 -0.8208 -0.0697
H 0.6053 -1.0623 1.5534
C -1.7580 1.0504 -1.0468
H 0.9255 1.3838 1.8130
H -2.6607 1.5931 -0.7703
C 2.5975 1.5657 0.4714

**C[C@@H](CS)OC(=O)CS, C5H10O2S2**

Vibrational wavenumbers, cm⁻¹: 46, 59, 73, 135, 161, 205, 223, 232, 262, 308, 330, 402, 424, 566, 609, 695, 723, 754, 784, 842, 854, 917, 976, 989, 1033, 1064, 1111, 1180, 1182, 1253, 1274, 1302, 1312, 1372, 1388, 1425, 1462, 1468, 1496, 1509, 1794, 2691, 2709, 3052, 3069, 3079, 3093, 3134, 3142, 3144, 3166
Zero-point energy: 3.997 eV
Entropy at 298.15 K (vibrations below 60 cm^-1 counted as 60): 440.6 J/(mol K)
Rotational constants (GHz): 1.469, 0.799, 0.646

19
C[C@@H](CS)OC(=O)CS C5H10O2S2
C -0.8852 2.1176 -0.2605
S -1.4645 -0.6198 -2.0229
H -1.8400 -1.1734 0.2846
C -0.8647 0.7459 0.3674
O 0.1259 -1.2545 1.8688
H 2.2238 -0.7162 -1.5540
H -0.3601 -1.3426 -1.7993
H -1.8809 2.5490 -0.1682
C -1.8164 -0.2485 -0.2841
H -0.1754 2.7730 0.2394
H -2.8201 0.1758 -0.2733
S 2.4287 -1.8708 -0.9111
H -0.6287 2.0541 -1.3158
H 2.5201 -1.9799 1.4501
H -1.1104 0.7962 1.4290
C 0.8459 -0.7489 1.0470
H 2.9448 -0.3504 0.8852
O 0.4987 0.2776 0.2578
C 2.2586 -1.1842 0.7599